Conformers (calculated, gas phase, atoms numbered as in the SMILES, hydrogens last, ±0.004 eV)

N#CC[C@H]1CC[C@@H]1c1ccccc1:

conformer: shape, energy above the lowest (eV)
- 1: C2-C3-C4-C5 -53°; C6-C7-C8-C9 133°, 0.000
- 2: C2-C3-C4-C5 67°; C6-C7-C8-C9 129°, 0.029
- 3: C2-C3-C4-C5 -54°; C6-C7-C8-C9 -130°, 0.045
- 4: C2-C3-C4-C5 -172°; C6-C7-C8-C9 132°, 0.057
- 5: C2-C3-C4-C5 68°; C6-C7-C8-C9 -126°, 0.061

O=C(NCF)NCCl:

- 1: O1-C2-N3-C4 -13°; C2-N3-C4-F5 -84°; O1-C2-N6-C7 -14°; C2-N6-C7-Cl8 -84°, 0.000
- 2: O1-C2-N3-C4 -174°; C2-N3-C4-F5 -72°; O1-C2-N6-C7 -8°; C2-N6-C7-Cl8 -82°, 0.016
- 3: O1-C2-N3-C4 -8°; C2-N3-C4-F5 -82°; O1-C2-N6-C7 -175°; C2-N6-C7-Cl8 -74°, 0.032
- 4: O1-C2-N3-C4 -166°; C2-N3-C4-F5 -77°; O1-C2-N6-C7 14°; C2-N6-C7-Cl8 96°, 0.043

14
O=C(NCF)NCCl conformer 1, 0.000 eV
O 1.329 0.433 -0.458
C 0.252 0.060 -0.056
N -0.444 0.694 0.957
C 0.219 1.654 1.757
F 0.919 1.051 2.794
N -0.403 -1.046 -0.568
C 0.052 -1.590 -1.795
Cl -0.631 -0.739 -3.236
H -1.202 0.193 1.389
H -0.507 2.320 2.213
H 0.933 2.190 1.141
H -1.391 -1.117 -0.393
H 1.127 -1.480 -1.853
H -0.254 -2.624 -1.892

14
O=C(NCF)NCCl conformer 2, 0.016 eV
O -0.482 1.880 0.741
C -0.258 0.716 0.503
N -0.736 -0.303 1.303
C -0.414 -1.663 1.163
F -1.017 -2.232 0.034
N 0.528 0.285 -0.552
C 0.959 1.258 -1.492
Cl -0.289 1.628 -2.742
H -1.469 -0.023 1.930
H -0.770 -2.211 2.029
H 0.656 -1.801 1.029
H 0.307 -0.623 -0.931
H 1.824 0.900 -2.036
H 1.162 2.188 -0.978

14
O=C(NCF)NCCl conformer 3, 0.032 eV
O -0.633 1.426 -1.411
C -0.203 0.764 -0.494
N 0.071 -0.589 -0.581
C -0.319 -1.274 -1.761
F -1.661 -1.618 -1.725
N 0.114 1.335 0.724
C 0.701 0.672 1.814
Cl -0.429 -0.446 2.715
H 0.014 -1.121 0.274
H 0.242 -2.200 -1.848
H -0.165 -0.623 -2.614
H -0.293 2.243 0.861
H 1.040 1.391 2.549
H 1.522 0.038 1.498

14
O=C(NCF)NCCl conformer 4, 0.043 eV
O -0.261 0.776 -1.959
C 0.076 0.243 -0.924
N 0.847 -0.902 -0.906
C 1.055 -1.725 0.213
F 1.967 -1.164 1.115
N -0.251 0.727 0.319
C -1.246 1.719 0.460
Cl -2.868 1.023 0.865
H 1.285 -1.123 -1.781
H 1.462 -2.678 -0.106
H 0.134 -1.869 0.775
H 0.173 0.335 1.140
H -1.363 2.241 -0.481
H -1.011 2.397 1.270

CN(C)COC(=O)[C@H](N)C(C)(C)C:

- 1: C1-N2-C4-O5 -65°; N2-C4-O5-C6 170°; C4-O5-C6-O7 4°; O5-C6-C8-N9 -143°; C6-C8-N9-H23 73°, 0.000
- 2: C1-N2-C4-O5 -61°; N2-C4-O5-C6 -101°; C4-O5-C6-O7 0°; O5-C6-C8-N9 -140°; C6-C8-N9-H23 72°, 0.001
- 3: C1-N2-C4-O5 68°; N2-C4-O5-C6 -104°; C4-O5-C6-O7 1°; O5-C6-C8-N9 37°; C6-C8-N9-H23 -48°, 0.043
- 4: C1-N2-C4-O5 65°; N2-C4-O5-C6 171°; C4-O5-C6-O7 3°; O5-C6-C8-N9 -139°; C6-C8-N9-H23 -167°, 0.048
- 5: C1-N2-C4-O5 -67°; N2-C4-O5-C6 174°; C4-O5-C6-O7 0°; O5-C6-C8-N9 -178°; C6-C8-N9-H23 20°, 0.084